Calculated bond lengths and angles (isolated molecules, atoms numbered as in the SMILES, hydrogens last):

O=C(Cc1ccc(Cl)cc1)[C@H](O)[SiH3]:

bond,length (Å)
O1=C2,1.216
C2-C3,1.511
C3-C4,1.514
C4:C5,1.396
C5:C6,1.388
C6:C7,1.389
C7-Cl8,1.730
C7:C9,1.387
C9:C10,1.390
C2-C11,1.500
C11-O12,1.412
C11-Si13,1.906
C10:C4,1.392

angle,value (degrees)
O1-C2-C3,121.7
O1-C2-C11,119.4
C3-C2-C11,119.0
C2-C3-C4,110.8
C3-C4-C5,120.7
C3-C4-C10,120.4
C5-C4-C10,118.9
C4-C5-C6,120.7
C5-C6-C7,119.3
C6-C7-Cl8,119.5
C6-C7-C9,121.0
Cl8-C7-C9,119.5
C7-C9-C10,119.0
C9-C10-C4,121.0

COc1nc2ncsc2c(Cl)c1C=O:

bond,length (Å)
C1-O2,1.431
O2-C3,1.341
C3:N4,1.312
N4:C5,1.340
C5:N6,1.377
N6:C7,1.296
C7:S8,1.734
S8:C9,1.719
C9:C10,1.394
C10-Cl11,1.712
C10:C12,1.388
C12-C13,1.484
C13=O14,1.210
C12:C3,1.430
C9:C5,1.401

angle,value (degrees)
C1-O2-C3,116.2
O2-C3-N4,118.7
O2-C3-C12,115.4
N4-C3-C12,125.9
C3-N4-C5,116.2
N4-C5-N6,121.7
N4-C5-C9,123.4
N6-C5-C9,114.9
C5-N6-C7,109.2
N6-C7-S8,117.8
C7-S8-C9,87.8
S8-C9-C10,130.1
S8-C9-C5,110.4
C10-C9-C5,119.6

N#CCC[C@H](Cl)c1ccco1:

bond,length (Å)
N1#C2,1.156
C2-C3,1.464
C3-C4,1.531
C4-C5,1.523
C5-Cl6,1.802
C5-C7,1.477
C7:C8,1.357
C8:C9,1.432
C9:C10,1.354
C10:O11,1.360
O11:C7,1.362

angle,value (degrees)
N1-C2-C3,177.8
C2-C3-C4,111.8
C3-C4-C5,111.8
C4-C5-Cl6,108.3
C4-C5-C7,113.1
Cl6-C5-C7,110.7
C5-C7-C8,132.4
C5-C7-O11,117.1
C8-C7-O11,110.4
C7-C8-C9,106.2
C8-C9-C10,106.0
C9-C10-O11,110.7
C10-O11-C7,106.7